Calculated reaction energies (gas phase, 298.15 K, from a machine-learned potential, ±0.6 kcal/mol):

reaction: type | reaction enthalpy (kcal/mol)
CN(C)c1c[nH]c(Cl)n1 + ClCl (chlorine) → CN(CCl)c1c[nH]c(Cl)n1 + Cl (hydrogen chloride): chlorination of a saturated carbon | -33.7
CN(C)c1c[nH]c(Cl)n1 + O[N+](=O)[O-] (nitric acid) → CN(C)c1nc(Cl)[nH]c1[N+](=O)[O-] + O (water): nitration of the aromatic ring with nitric acid | -28.6
CN(C)c1c[nH]c(Cl)n1 + ClCl (chlorine) → CN(C)c1nc(Cl)[nH]c1Cl + Cl (hydrogen chloride): chlorination of the aromatic ring | -23.2